**Interaction energies, computed (gas phase, molecules kept rigid in the shapes that they have in contact, zero with the same shapes far apart, ±0.1 kcal/mol)**

CC#CC(C)=N and Br, N···H

distance (Å),energy (kcal/mol)
1.29,-4.2
1.49,-8.9
1.69,-9.9
1.89,-9.3
2.09,-8.2
2.39,-6.3
2.69,-4.6
3.19,-2.8
3.69,-1.7
4.69,-0.7
5.69,-0.4
7.69,-0.1

CSSC and c1ccc2[nH]ccc2c1, S···N

distance (Å),energy (kcal/mol)
3.03,-3.4
3.23,-5.6
3.43,-6.2
3.63,-5.8
3.83,-5.2
4.13,-4.0
4.43,-3.1
4.93,-1.9
5.43,-1.1
6.43,-0.5
7.43,-0.2
9.43,-0.1

Cl[C@@H]1C=CCC1 and c1ccccc1, Cl···C

distance (Å),energy (kcal/mol)
3.31,-1.9
3.51,-3.6
3.71,-4.0
3.91,-3.8
4.11,-3.3
4.41,-2.6
4.71,-1.9
5.21,-1.2
5.71,-0.7
6.71,-0.3
7.71,-0.2
9.71,0.0